Vibrations of COCC(C)(C)[C@@H]1CCC[C@@H](/N=N/c2ccnnc2)[C@H]2CC[C@@H]21, C18H28N4O (computed, isolated molecules, harmonic)

Vibrational wavenumbers, cm⁻¹: 8, 16, 27, 51, 66, 77, 87, 104, 135, 165, 168, 184, 205, 218, 227, 234, 248, 261, 280, 292, 305, 308, 349, 365, 374, 378, 381, 421, 428, 441, 487, 510, 532, 574, 589, 642, 654, 676, 702, 723, 762, 791, 827, 843, 869, 874, 893, 916, 941, 946, 952, 954, 956, 960, 967, 988, 997, 999, 1015, 1028, 1033, 1046, 1065, 1067, 1074, 1090, 1098, 1104, 1117, 1154, 1162, 1164, 1171, 1185, 1199, 1217, 1221, 1225, 1231, 1235, 1255, 1260, 1264, 1268, 1273, 1280, 1298, 1301, 1309, 1339, 1347, 1364, 1375, 1381, 1382, 1388, 1391, 1396, 1404, 1412, 1418, 1428, 1480, 1482, 1485, 1490, 1492, 1496, 1498, 1499, 1506, 1512, 1513, 1516, 1519, 1537, 1568, 1610, 1619, 2969, 2989, 3020, 3024, 3030, 3031, 3034, 3035, 3037, 3039, 3042, 3056, 3057, 3062, 3070, 3071, 3079, 3094, 3102, 3106, 3116, 3121, 3131, 3136, 3136, 3194, 3198, 3220
Zero-point energy: 1171 kJ/mol
Entropy at 298.15 K (vibrations below 60 cm^-1 counted as 60): 650.6 J/(mol K)
Rotational constants (GHz): 0.444, 0.134, 0.119